Computed proton affinities (gas phase, 298.15 K, ±0.5 kcal/mol):

**CSCOC(=O)C(O)c1ccccc1**

ion formed: atom; proton affinity (kcal/mol)
CSCOC(=[OH+])C(O)c1ccccc1: O; 206.1
CSCOC(=O)C([OH2+])c1ccccc1: O; 199.0
C[SH+]COC(=O)C(O)c1ccccc1: S; 196.2
CSC[OH+]C(=O)C(O)c1ccccc1: O; 187.6

**N#CC(O)C(=O)OCC(N)=O**

N#CC(O)C(=O)OCC(N)=[OH+]: O; 200.7
[NH+]#CC(O)C(=O)OCC(N)=O: N; 190.4

**N#CC(O)C(=O)OCCc1ccccc1**

[NH+]#CC(O)C(=O)OCCc1ccccc1: N; 195.5
N#CC(O)C(=[OH+])OCCc1ccccc1: O; 194.5
N#CC([OH2+])C(=O)OCCc1ccccc1: O; 184.3
N#CC(O)C(=O)[OH+]CCc1ccccc1: O; 179.6

**N#CC(O)C(=O)OCF**

[NH+]#CC(O)C(=O)OCF: N; 181.7
N#CC(O)C(=[OH+])OCF: O; 179.7
N#CC(O)C(=O)[OH+]CF: O; 161.3

**N#CC(O)C(=O)OCN**

N#CC(O)C(=O)OC[NH3+]: N; 199.8
[NH+]#CC(O)C(=O)OCN: N; 186.1

**N#CC(O)C(=O)OCO**

N#CC(O)C(=[OH+])OCO: O; 185.9
[NH+]#CC(O)C(=O)OCO: N; 183.8
N#CC(O)C(=O)[OH+]CO: O; 167.3

**N#CC(O)C(=O)OC[N+](=O)[O-]**

[NH+]#CC(O)C(=O)OC[N+](=O)[O-]: N; 182.5
N#CC(O)C(=[OH+])OC[N+](=O)[O-]: O; 175.4
N#CC(O)C(=O)[OH+]C[N+](=O)[O-]: O; 157.1

**N#CC(O)C(=O)OCc1ccccc1**

N#CC(O)C(=[OH+])OCc1ccccc1: O; 192.1
[NH+]#CC(O)C(=O)OCc1ccccc1: N; 187.7
N#CC(O)C(=O)[OH+]Cc1ccccc1: O; 176.3